## Conformers, computed (isolated molecules, atoms numbered as in the SMILES, hydrogens last, ±0.4 kJ/mol)

### CC#C/C=C/[C@H]1C[C@@H]1S

| conformer | shape | relative energy (kJ/mol) |
| --- | --- | --- |
| 1 | C4-C5-C6-C7 17°; C7-C8-S9-H19 -147° | 0.00 |
| 2 | C4-C5-C6-C7 19°; C7-C8-S9-H19 72° | 0.61 |
| 3 | C4-C5-C6-C7 -92°; C7-C8-S9-H19 -144° | 1.82 |
| 4 | C4-C5-C6-C7 -94°; C7-C8-S9-H19 74° | 1.89 |
| 5 | C4-C5-C6-C7 -94°; C7-C8-S9-H19 -41° | 11.22 |

19
CC#C/C=C/[C@H]1C[C@@H]1S conformer 1, 0.00 kJ/mol
C -1.9724 0.3655 4.0984
C -1.1767 0.3541 2.8758
C -0.5231 0.3500 1.8588
C 0.2819 0.3446 0.6827
C -0.2189 0.4327 -0.5577
C 0.5831 0.3962 -1.7980
C 1.9946 -0.1072 -1.8180
C 0.9027 -0.9471 -2.4202
S 0.9337 -1.1482 -4.1860
H -2.1384 1.3859 4.4398
H -2.9427 -0.0987 3.9323
H -1.4655 -0.1796 4.8925
H 1.3529 0.2734 0.8275
H -1.2923 0.5256 -0.6788
H 0.3531 1.1674 -2.5214
H 2.6795 0.3750 -2.4988
H 2.4345 -0.4645 -0.8999
H 0.6037 -1.8164 -1.8524
H -0.3898 -1.2086 -4.3766

19
CC#C/C=C/[C@H]1C[C@@H]1S conformer 2, 0.61 kJ/mol
C -1.9113 0.2812 -4.1952
C -1.2243 0.0241 -2.9343
C -0.6639 -0.1890 -1.8844
C 0.0252 -0.4574 -0.6660
C -0.4986 -0.2271 0.5462
C 0.1984 -0.4766 1.8257
C 1.6882 -0.6124 1.9108
C 1.0283 0.6298 2.4413
S 0.8596 0.8851 4.1936
H -2.4174 -0.6161 -4.5475
H -2.6557 1.0659 -4.0756
H -1.2050 0.5951 -4.9616
H 1.0198 -0.8778 -0.7512
H -1.5033 0.1744 0.6121
H -0.3629 -1.0564 2.5477
H 2.0818 -1.3082 2.6354
H 2.2679 -0.5041 1.0064
H 1.1260 1.5251 1.8446
H 2.1471 1.1445 4.4521

19
CC#C/C=C/[C@H]1C[C@@H]1S conformer 3, 1.82 kJ/mol
C 4.5123 -0.3903 0.3848
C 3.0833 -0.2423 0.1333
C 1.8966 -0.1268 -0.0667
C 0.5048 0.0323 -0.3283
C -0.4534 -0.5996 0.3639
C -1.9064 -0.4473 0.1358
C -2.6875 0.5864 0.9107
C -2.4665 0.7531 -0.5683
S -3.9001 0.5896 -1.6092
H 5.0767 0.3835 -0.1323
H 4.8667 -1.3594 0.0376
H 4.7256 -0.3130 1.4494
H 0.2342 0.7009 -1.1366
H -0.1598 -1.2785 1.1566
H -2.4446 -1.3703 -0.0377
H -3.6796 0.3205 1.2431
H -2.1313 1.2444 1.5612
H -1.7754 1.5301 -0.8577
H -3.2955 -0.0134 -2.6398

19
CC#C/C=C/[C@H]1C[C@@H]1S conformer 4, 1.89 kJ/mol
C -0.0297 3.5649 -2.9192
C 0.0752 2.5135 -1.9133
C 0.1506 1.6419 -1.0788
C 0.2752 0.6224 -0.0906
C -0.7546 -0.1215 0.3362
C -0.6623 -1.1966 1.3475
C -0.4665 -2.6304 0.9188
C 0.6350 -1.8966 1.6322
S 0.9870 -2.2407 3.3421
H 0.9393 3.7611 -3.3742
H -0.3887 4.4906 -2.4724
H -0.7240 3.2770 -3.7064
H 1.2624 0.4658 0.3270
H -1.7387 0.0648 -0.0788
H -1.3159 -1.0768 2.2027
H -0.9937 -3.3958 1.4672
H -0.3205 -2.8134 -0.1356
H 1.4872 -1.6050 1.0375
H 1.5827 -3.4251 3.1581

### CC#C/C=C\[C@H]1C[C@H]1S

| conformer | shape | relative energy (kJ/mol) |
| --- | --- | --- |
| 1 | C4-C5-C6-C7 147°; C7-C8-S9-H19 141° | 0.00 |
| 2 | C4-C5-C6-C7 146°; C7-C8-S9-H19 142° | 0.00 |
| 3 | C4-C5-C6-C7 148°; C7-C8-S9-H19 142° | 0.02 |
| 4 | C4-C5-C6-C7 146°; C7-C8-S9-H19 -70° | 2.49 |
| 5 | C4-C5-C6-C7 42°; C7-C8-S9-H19 35° | 15.58 |

19
CC#C/C=C\[C@H]1C[C@H]1S conformer 1, 0.00 kJ/mol
C 2.3859 2.6856 -1.5805
C 1.4068 1.6040 -1.5941
C 0.5932 0.7092 -1.6046
C -0.3650 -0.3459 -1.6497
C -0.9592 -0.8727 -0.5662
C -0.7011 -0.4322 0.8093
C -1.8113 -0.4587 1.8305
C -0.6725 -1.4239 1.9595
S -1.0351 -3.1496 1.7252
H 2.2867 3.3044 -2.4704
H 3.3996 2.2895 -1.5547
H 2.2475 3.3210 -0.7077
H -0.6186 -0.7320 -2.6281
H -1.6720 -1.6747 -0.7048
H 0.0153 0.3725 0.9008
H -2.7589 -0.8623 1.5042
H -1.8720 0.3512 2.5408
H 0.0508 -1.2150 2.7335
H 0.0798 -3.4704 1.0570

19
CC#C/C=C\[C@H]1C[C@H]1S conformer 2, 0.00 kJ/mol
C -0.0652 -3.9069 0.4335
C -0.2629 -2.5176 0.8336
C -0.4277 -1.3679 1.1713
C -0.6228 -0.0235 1.6050
C -0.4591 1.0548 0.8214
C -0.0662 0.9942 -0.5911
C -0.6035 2.0146 -1.5644
C 0.8494 2.0417 -1.1999
S 1.4289 3.4441 -0.2711
H 0.6759 -4.3876 1.0696
H 0.2795 -3.9689 -0.5970
H -0.9953 -4.4667 0.5148
H -0.9210 0.1162 2.6354
H -0.6250 2.0350 1.2483
H 0.0847 -0.0044 -0.9775
H -1.2239 2.7960 -1.1495
H -0.8734 1.6853 -2.5557
H 1.5411 1.6768 -1.9443
H 2.2867 2.7848 0.5175

19
CC#C/C=C\[C@H]1C[C@H]1S conformer 3, 0.02 kJ/mol
C 0.6186 -0.8890 3.7664
C 0.3994 -0.0028 2.6281
C 0.2236 0.7317 1.6835
C 0.0308 1.6236 0.5876
C -0.2649 1.2306 -0.6622
C -0.4406 -0.1697 -1.0644
C -1.4063 -0.5177 -2.1700
C 0.0653 -0.6714 -2.4058
S 0.8189 0.4155 -3.5957
H 0.1098 -0.5121 4.6517
H 1.6806 -0.9679 3.9934
H 0.2410 -1.8881 3.5570
H 0.1350 2.6802 0.7959
H -0.3827 1.9856 -1.4282
H -0.3507 -0.8873 -0.2605
H -1.8949 0.3112 -2.6618
H -2.0003 -1.4128 -2.0693
H 0.4508 -1.6800 -2.4082
H 1.9667 0.6203 -2.9377

19
CC#C/C=C\[C@H]1C[C@H]1S conformer 4, 2.49 kJ/mol
C -1.5746 0.9619 -3.5543
C -0.5058 0.5512 -2.6500
C 0.3786 0.2127 -1.8976
C 1.4446 -0.1811 -1.0364
C 1.3031 -0.4251 0.2767
C 0.0259 -0.3316 0.9966
C -0.2563 -1.2736 2.1416
C -0.0438 0.1812 2.4246
S 1.4535 0.7490 3.2064
H -1.5580 0.3671 -4.4657
H -1.4640 2.0091 -3.8308
H -2.5479 0.8360 -3.0839
H 2.4224 -0.2837 -1.4879
H 2.1759 -0.7153 0.8466
H -0.8180 -0.0538 0.3808
H 0.5417 -1.9448 2.4226
H -1.2562 -1.6680 2.2413
H -0.9192 0.7707 2.6530
H 1.1978 0.2382 4.4164